Bonds broken and formed, computed (gas phase, 298.15 K, bond dissociation enthalpies in kJ/mol, ±2 kJ/mol)

N#CCC1NC1c1ccc(N)cc1 + F (hydrogen fluoride) → N#CCC1NC1F + Nc1ccccc1 (aniline); broken C-C in N#CCC1NC1c1ccc(N)cc1 468, F-H in F (hydrogen fluoride) 570; formed C-F in N#CCC1NC1F 501, C-H in Nc1ccccc1 (aniline) 475; ΔH 1038 - 976 = 62 kJ/mol

NC1NC1C1CO1 + BrBr (bromine) → NC1NC1Br + BrC1CO1 (bromooxirane); broken C-C in NC1NC1C1CO1 427, Br-Br in BrBr (bromine) 192; formed C-Br in NC1NC1Br 309, C-Br in BrC1CO1 (bromooxirane) 311; ΔH 619 - 620 = -1 kJ/mol

NC1NC1CO + OO (hydrogen peroxide) → NC1NC1O + OCO; broken C-C in NC1NC1CO 394, O-O in OO (hydrogen peroxide) 210; formed C-O in NC1NC1O 433, C-O in OCO 413; ΔH 604 - 846 = -242 kJ/mol

NC1NC1S + N (ammonia) → NS + NC1CN1; broken S-C in NC1NC1S 327, N-H in N (ammonia) 449; formed S-N in NS 279, C-H in NC1CN1 433; ΔH 776 - 712 = 64 kJ/mol